Conformers (calculated, gas phase, atoms numbered as in the SMILES, hydrogens last, machine-learned potential, ±0.4 kJ/mol)

**CC(=O)[C@@H]1CCCC[C@H](C[C@@H](N(C)C)n2cncn2)C1**

conformer: shape, energy above the lowest (kJ/mol)
1: C1-C2-C4-C5 -146°; C8-C9-C10-C11 170°; C9-C10-C11-N12 177°; C10-C11-N12-C13 63°; C10-C11-N15-C16 130°, 0.00
2: C1-C2-C4-C5 -150°; C8-C9-C10-C11 179°; C9-C10-C11-N12 177°; C10-C11-N12-C13 -169°; C10-C11-N15-C16 135°, 0.37
3: C1-C2-C4-C5 -174°; C8-C9-C10-C11 59°; C9-C10-C11-N12 50°; C10-C11-N12-C13 -171°; C10-C11-N15-C16 -45°, 3.67
4: C1-C2-C4-C5 -173°; C8-C9-C10-C11 151°; C9-C10-C11-N12 64°; C10-C11-N12-C13 68°; C10-C11-N15-C16 136°, 4.95
5: C1-C2-C4-C5 83°; C8-C9-C10-C11 62°; C9-C10-C11-N12 149°; C10-C11-N12-C13 -171°; C10-C11-N15-C16 139°, 8.41

**CC(=O)[C@@H]1CCCC[C@H](C[C@H](N(C)C)n2cncn2)C1**

1: C1-C2-C4-C5 -150°; C8-C9-C10-C11 60°; C9-C10-C11-N12 -173°; C10-C11-N12-C13 -60°; C10-C11-N15-C16 -134°, 0.00
2: C1-C2-C4-C5 -57°; C8-C9-C10-C11 56°; C9-C10-C11-N12 -174°; C10-C11-N12-C13 -63°; C10-C11-N15-C16 46°, 1.55
3: C1-C2-C4-C5 -157°; C8-C9-C10-C11 155°; C9-C10-C11-N12 -159°; C10-C11-N12-C13 173°; C10-C11-N15-C16 58°, 5.41
4: C1-C2-C4-C5 72°; C8-C9-C10-C11 176°; C9-C10-C11-N12 -150°; C10-C11-N12-C13 172°; C10-C11-N15-C16 45°, 6.50
5: C1-C2-C4-C5 83°; C8-C9-C10-C11 52°; C9-C10-C11-N12 -176°; C10-C11-N12-C13 -63°; C10-C11-N15-C16 47°, 7.35

**OCC=C=CCc1ccccc1**

1: H13-O1-C2-C3 -57°; O1-C2-C3-C4 113°; C4-C5-C6-C7 9°; C5-C6-C7-C8 84°, 0.00
2: H13-O1-C2-C3 -41°; O1-C2-C3-C4 6°; C4-C5-C6-C7 112°; C5-C6-C7-C8 113°, 6.63
3: H13-O1-C2-C3 -58°; O1-C2-C3-C4 120°; C4-C5-C6-C7 -118°; C5-C6-C7-C8 78°, 9.33
4: H13-O1-C2-C3 171°; O1-C2-C3-C4 121°; C4-C5-C6-C7 114°; C5-C6-C7-C8 95°, 14.82

**FC(F)(F)O/C=C/OCc1cccs1**

1: F1-C2-O5-C6 178°; C2-O5-C6-C7 125°; C6-C7-O8-C9 1°; C7-O8-C9-C10 70°; O8-C9-C10-C11 -135°, 0.00
2: F1-C2-O5-C6 63°; C2-O5-C6-C7 -118°; C6-C7-O8-C9 -1°; C7-O8-C9-C10 -179°; O8-C9-C10-C11 107°, 0.72
3: F1-C2-O5-C6 58°; C2-O5-C6-C7 122°; C6-C7-O8-C9 -2°; C7-O8-C9-C10 72°; O8-C9-C10-C11 37°, 2.25
4: F1-C2-O5-C6 59°; C2-O5-C6-C7 130°; C6-C7-O8-C9 159°; C7-O8-C9-C10 -63°; O8-C9-C10-C11 118°, 4.00
5: F1-C2-O5-C6 179°; C2-O5-C6-C7 -179°; C6-C7-O8-C9 1°; C7-O8-C9-C10 179°; O8-C9-C10-C11 -41°, 8.63